Bond dissociation enthalpy by substituent, computed (gas phase, 298.15 K, from a machine-learned potential, ±0.6 kcal/mol):

substituent,molecule,product,bond dissociation enthalpy (kcal/mol)
amino,Nc1cccc(C(=O)OCC(=O)O)c1,Nc1cccc([C]=O)c1 + [O]CC(=O)O,101.0
methyl,Cc1cccc(C(=O)OCC(=O)O)c1,Cc1cccc([C]=O)c1 + [O]CC(=O)O,101.0
H,O=C(O)COC(=O)c1ccccc1,[O]CC(=O)O + O=[C]c1ccccc1,101.1
methylthio,CSc1cccc(C(=O)OCC(=O)O)c1,CSc1cccc([C]=O)c1 + [O]CC(=O)O,101.1
hydroxy,O=C(O)COC(=O)c1cccc(O)c1,[O]CC(=O)O + O=[C]c1cccc(O)c1,101.2
methoxycarbonyl,COC(=O)c1cccc(C(=O)OCC(=O)O)c1,COC(=O)c1cccc([C]=O)c1 + [O]CC(=O)O,101.4
chloro,O=C(O)COC(=O)c1cccc(Cl)c1,[O]CC(=O)O + O=[C]c1cccc(Cl)c1,101.5
acetyl,CC(=O)c1cccc(C(=O)OCC(=O)O)c1,CC(=O)c1cccc([C]=O)c1 + [O]CC(=O)O,101.6
carboxy,O=C(O)COC(=O)c1cccc(C(=O)O)c1,[O]CC(=O)O + O=[C]c1cccc(C(=O)O)c1,101.6
trifluoromethyl,O=C(O)COC(=O)c1cccc(C(F)(F)F)c1,[O]CC(=O)O + O=[C]c1cccc(C(F)(F)F)c1,101.6
formyl,O=Cc1cccc(C(=O)OCC(=O)O)c1,O=[C]c1cccc(C=O)c1 + [O]CC(=O)O,101.7
methylsulfonyl,CS(=O)(=O)c1cccc(C(=O)OCC(=O)O)c1,CS(=O)(=O)c1cccc([C]=O)c1 + [O]CC(=O)O,102.2